Calculated tautomeric equilibria (isolated molecules, 298.15 K, ±0.3 to 0.8 kcal/mol)

tautomer A,tautomer B,ΔH (A to B) (kcal/mol),ΔG (A to B) (kcal/mol)
COC(O)=CCCCCc1ccccc1,COC(=O)CCCCCc1ccccc1,-26.9,-26.6
OC(=Nc1cccnc1)C1CCC2CCCC2C1,O=C(Nc1cccnc1)C1CCC2CCCC2C1,-11.2,-11.6
OC(Nc1cccnc1)=C1CCC2CCCC2C1,O=C(Nc1cccnc1)C1CCC2CCCC2C1,-24.3,-24.3
CC=C(O)CSC,CCC(=O)CSC,-8.7,-9.0
CCC(O)=CSC,CCC(=O)CSC,-6.7,-7.0
CCC=C(O)OC(C)CS(C)(=O)=O,CCCC(=O)OC(C)CS(C)(=O)=O,-24.1,-24.5
N#CCc1ccn[nH]1,N#CCc1cc[nH]n1,-1.8,-1.8
C=CCNC(O)=CS(C)(=O)=O,C=CCNC(=O)CS(C)(=O)=O,-14.3,-14.5
C=CCN=C(O)CS(C)(=O)=O,C=CCNC(=O)CS(C)(=O)=O,-14.1,-14.2